Vibrations (computed, isolated molecules, harmonic):

CC(=O)/C=C\C=C/[C@H]1CO1, C8H10O2

Frequencies (harmonic, cm-1): 33, 40, 65, 111, 129, 184, 242, 291, 332, 343, 457, 498, 589, 613, 736, 761, 828, 835, 851, 860, 952, 983, 999, 1027, 1042, 1045, 1094, 1158, 1161, 1181, 1209, 1252, 1280, 1296, 1357, 1392, 1425, 1472, 1484, 1489, 1526, 1630, 1680, 1745, 3042, 3109, 3111, 3154, 3165, 3168, 3171, 3182, 3206, 3229
Zero-point energy: 4.415 eV
Entropy at 298.15 K (vibrations below 60 cm^-1 counted as 60): 430.0 J/(mol K)
Rotational constants (GHz): 5.380, 0.455, 0.433

CC(=O)/C=C/C=C/C=O, C7H8O2

Frequencies (harmonic, cm-1): 54, 81, 102, 147, 150, 212, 223, 307, 335, 389, 515, 568, 570, 606, 815, 830, 893, 979, 1011, 1012, 1032, 1048, 1127, 1181, 1211, 1278, 1315, 1322, 1326, 1400, 1418, 1479, 1489, 1638, 1685, 1734, 1745, 2931, 3049, 3120, 3147, 3168, 3171, 3177, 3183
Zero-point energy: 3.606 eV
Entropy at 298.15 K (vibrations below 60 cm^-1 counted as 60): 410.5 J/(mol K)
Rotational constants (GHz): 7.399, 0.486, 0.458

CC(=O)/C=C/C=C\C=O, C7H8O2

Frequencies (harmonic, cm-1): 44, 80, 90, 143, 162, 173, 216, 325, 387, 394, 516, 560, 568, 748, 808, 856, 887, 938, 1002, 1014, 1023, 1040, 1050, 1125, 1232, 1283, 1289, 1319, 1401, 1429, 1454, 1478, 1487, 1619, 1668, 1731, 1744, 2953, 3050, 3120, 3153, 3168, 3169, 3184, 3222
Zero-point energy: 3.614 eV
Entropy at 298.15 K (vibrations below 60 cm^-1 counted as 60): 410.9 J/(mol K)
Rotational constants (GHz): 3.801, 0.736, 0.619

CC(=O)/C=C/C=C/CC(C)=O, C9H12O2

Frequencies (harmonic, cm-1): 31, 36, 54, 90, 108, 112, 145, 183, 217, 245, 299, 330, 407, 444, 467, 546, 568, 578, 620, 772, 830, 848, 852, 894, 963, 971, 1011, 1025, 1040, 1048, 1114, 1172, 1186, 1208, 1256, 1282, 1320, 1324, 1332, 1380, 1398, 1400, 1453, 1474, 1479, 1486, 1489, 1656, 1704, 1729, 1779, 3010, 3045, 3048, 3077, 3115, 3119, 3148, 3162, 3166, 3166, 3171, 3173
Zero-point energy: 5.130 eV
Entropy at 298.15 K (vibrations below 60 cm^-1 counted as 60): 475.4 J/(mol K)
Rotational constants (GHz): 3.826, 0.302, 0.290

CC(=O)/C=C/C=C\CC(C)=O, C9H12O2

Frequencies (harmonic, cm-1): 30, 47, 55, 99, 112, 124, 148, 187, 201, 247, 335, 373, 435, 478, 518, 533, 566, 601, 653, 743, 824, 831, 879, 888, 965, 983, 1014, 1024, 1040, 1048, 1052, 1142, 1184, 1238, 1261, 1281, 1298, 1308, 1340, 1396, 1401, 1431, 1471, 1479, 1484, 1488, 1492, 1638, 1687, 1729, 1770, 3044, 3048, 3064, 3114, 3118, 3122, 3160, 3166, 3166, 3171, 3182, 3187
Zero-point energy: 5.151 eV
Entropy at 298.15 K (vibrations below 60 cm^-1 counted as 60): 469.4 J/(mol K)
Rotational constants (GHz): 2.039, 0.513, 0.446

CC(=O)/C=C\C=C/CC(C)=O, C9H12O2

Frequencies (harmonic, cm-1): 27, 33, 41, 63, 111, 129, 141, 162, 222, 293, 311, 376, 440, 455, 518, 560, 589, 627, 722, 738, 807, 838, 842, 886, 966, 985, 1008, 1030, 1031, 1046, 1051, 1121, 1188, 1210, 1241, 1262, 1290, 1304, 1389, 1394, 1397, 1469, 1472, 1481, 1484, 1484, 1494, 1622, 1671, 1743, 1772, 3042, 3044, 3062, 3111, 3114, 3123, 3159, 3166, 3167, 3170, 3178, 3228
Zero-point energy: 5.151 eV
Entropy at 298.15 K (vibrations below 60 cm^-1 counted as 60): 472.3 J/(mol K)
Rotational constants (GHz): 2.485, 0.454, 0.423